Conformers of CCO[C@@]1([C@@H](CO)OC)C[C@H](Br)c2c1cnn2C(F)(F)F, computed (gas phase, atoms numbered as in the SMILES, hydrogens last, ±0.4 kJ/mol)

conformer	shape	energy above the lowest (kJ/mol)
1	C1-C2-O3-C4 172°; C2-O3-C4-C5 166°; O3-C4-C5-C6 177°; C4-C5-C6-O7 180°; C5-C6-O7-H30 -55°	0.00
2	C1-C2-O3-C4 172°; C2-O3-C4-C5 165°; O3-C4-C5-C6 -57°; C4-C5-C6-O7 75°; C5-C6-O7-H30 -39°; hydrogen bond O7-H···O3 1.97 Å	0.77
3	C1-C2-O3-C4 -119°; C2-O3-C4-C5 175°; O3-C4-C5-C6 49°; C4-C5-C6-O7 -80°; C5-C6-O7-H30 55°; hydrogen bond O7-H···O3 2.00 Å	5.51
4	C1-C2-O3-C4 173°; C2-O3-C4-C5 165°; O3-C4-C5-C6 174°; C4-C5-C6-O7 71°; C5-C6-O7-H30 50°	6.61
5	C1-C2-O3-C4 171°; C2-O3-C4-C5 65°; O3-C4-C5-C6 53°; C4-C5-C6-O7 -172°; C5-C6-O7-H30 -175°	12.39